**Enthalpies of isomers of C14H17N5O2S3, computed (isolated molecules, 298.15 K, machine-learned potential, ±0.3 kcal/mol)**

{"isomer": "CC(=O)N[C@]1(/N=N/c2cscc2CO)CS[C@@H](Sc2c[nH]cn2)C1", "delta_h_relative_to_the_lowest_isomer_listed_kcal_per_mol": 0.0}
{"isomer": "CC(=O)N[C@]1(/N=N/c2cscc2CO)CS[C@H](Sc2c[nH]cn2)C1", "delta_h_relative_to_the_lowest_isomer_listed_kcal_per_mol": 0.9}